Distorted molecules, calculated positions (Å) and forces (eV/Å, ±0.009). Atoms in the order of the SMILES, hydrogens last

C=CCC#CCc1ccco1

Energy above the relaxed shape: 2.692 eV

atom x y z Fx Fy Fz
C1 -0.334 -1.765 -2.257 -3.614 5.329 -6.766
C2 0.217 -2.796 -1.854 4.401 -6.010 -0.556
C3 0.623 -2.955 -0.445 -2.310 -4.247 -0.844
C4 0.265 -1.896 0.343 -2.848 8.505 6.865
C5 -0.072 -0.892 1.103 2.235 -7.102 -5.204
C6 -0.456 0.205 1.899 -0.613 1.865 3.050
C7 -0.286 1.514 1.186 -0.303 1.173 3.700
C8 0.236 1.919 0.047 0.624 -1.894 -2.716
C9 0.136 3.299 -0.144 -1.988 0.836 5.487
C10 -0.413 3.704 1.165 2.175 1.721 -3.387
O11 -0.520 2.712 2.013 -0.955 -3.022 -1.407
H12 -0.606 -0.985 -1.598 -0.481 0.759 0.310
H13 -0.551 -1.617 -3.477 0.507 -0.257 3.567
H14 0.673 -3.542 -2.625 -1.142 1.043 1.664
H15 1.648 -3.093 -0.419 2.099 -0.797 0.266
H16 0.035 -3.910 -0.096 1.476 1.376 -0.205
H17 -1.525 0.089 2.337 1.557 0.211 -0.935
H18 0.208 0.282 2.843 -0.901 -0.322 -1.278
H19 0.626 1.155 -0.630 -0.242 0.522 -0.062
H20 0.441 3.911 -0.925 0.305 0.855 -1.114
H21 -0.569 4.699 1.600 0.014 -0.544 -0.435

NCSSCC(F)F

Energy above the relaxed shape: 5.775 eV

atom x y z Fx Fy Fz
N1 -0.520 0.901 2.936 -3.329 -6.006 -0.077
C2 -0.695 -0.245 1.909 -7.743 1.901 3.009
S3 -1.635 -0.149 0.308 2.412 1.356 0.390
S4 -0.172 1.144 -0.504 -2.548 1.444 -0.480
C5 0.949 0.179 -1.392 -0.047 -7.217 7.432
C6 0.646 -0.622 -2.579 -3.570 -9.283 10.865
F7 0.302 0.234 -3.281 -1.363 9.080 -13.030
F8 1.591 -1.644 -2.783 -1.155 2.095 -1.134
H9 -1.443 1.243 3.008 -1.061 0.848 0.560
H10 -0.019 1.545 2.520 3.294 4.195 -2.556
H11 0.156 -0.660 1.894 6.360 -3.159 -1.204
H12 -1.408 -1.016 2.363 1.065 0.991 0.122
H13 1.272 -0.609 -0.383 -0.289 1.674 -3.161
H14 1.747 0.734 -1.495 4.298 3.025 -0.833
H15 -0.605 -1.056 -2.369 3.676 -0.944 0.097

C[C@@H](O)[C@@H](O)S

Energy above the relaxed shape: 0.179 eV

atom x y z Fx Fy Fz
C1 -0.769 1.531 -0.013 0.017 -0.033 0.004
C2 0.036 0.380 -0.564 -0.023 0.020 0.033
O3 1.408 0.672 -0.376 -0.006 -0.004 -0.004
C4 -0.301 -0.969 0.064 0.018 0.083 -0.077
O5 0.503 -1.910 -0.625 -0.419 4.194 -2.785
S6 -0.050 -1.035 1.855 0.004 -0.025 -0.018
H7 -0.534 2.436 -0.566 -0.001 0.014 -0.012
H8 -0.534 1.688 1.036 -0.001 0.002 0.007
H9 -1.836 1.329 -0.105 -0.005 0.005 -0.005
H10 -0.171 0.261 -1.633 0.002 -0.004 -0.006
H11 1.898 -0.073 -0.737 0.002 0.002 0.002
H12 -1.363 -1.185 -0.080 0.006 -0.011 -0.001
H13 0.563 -2.634 -0.122 0.399 -4.256 2.862
H14 1.145 -0.433 1.821 0.007 0.009 0.001

CO/C=C\[C@@H](O)[S@@](C)=O

Energy above the relaxed shape: 7.359 eV

atom x y z Fx Fy Fz
C1 2.669 0.098 -1.317 -5.437 2.656 -6.284
O2 1.333 0.009 -0.892 0.422 0.896 4.808
C3 1.431 -0.196 0.560 1.097 -0.291 -3.810
C4 0.431 -0.782 1.127 -1.799 -0.927 8.013
C5 -0.953 -0.933 0.820 0.884 6.069 -9.433
O6 -1.604 -1.958 0.997 -5.985 -8.801 2.447
S7 -2.265 0.315 1.072 21.200 11.873 5.711
C8 -1.578 1.599 -0.298 -0.248 -0.504 0.565
O9 -3.461 -0.028 0.810 -19.070 -7.462 -5.570
H10 2.418 0.599 -2.367 1.565 -1.458 1.605
H11 2.963 -0.831 -1.338 2.396 -4.765 -0.802
H12 3.296 0.699 -0.865 2.701 3.194 2.915
H13 2.430 -0.198 1.034 -0.674 0.489 -0.586
H14 0.540 -0.969 2.428 0.193 0.415 -3.722
H15 -0.898 -0.815 -0.647 0.212 -0.060 2.714
H16 -2.636 -1.875 0.792 3.138 -0.080 0.578
H17 -0.478 1.781 -0.128 -1.120 -0.749 -0.429
H18 -1.883 1.209 -1.303 0.726 0.008 0.846
H19 -2.054 2.587 -0.199 -0.203 -0.500 0.436

C=C/C(COC(F)(F)F)=N\C

Energy above the relaxed shape: 2.922 eV

atom x y z Fx Fy Fz
C1 -1.780 -1.169 -0.443 3.499 0.934 -2.018
C2 -1.310 -0.383 0.543 -3.697 0.038 2.993
C3 -0.267 0.559 0.515 4.712 0.346 -3.262
C4 0.726 0.399 -0.817 -0.573 -0.487 5.992
O5 1.329 -0.877 -0.782 0.911 0.743 1.032
C6 2.108 -1.099 -1.838 -8.901 -9.906 1.305
F7 2.931 -0.404 -2.256 8.011 7.296 -2.172
F8 1.233 -1.295 -2.900 -0.506 0.270 -0.614
F9 2.567 -2.374 -1.652 0.722 0.650 0.385
N10 0.106 1.516 1.288 -0.167 -1.485 -0.341
C11 -0.677 1.664 2.498 -3.772 -4.846 -3.862
H12 -2.709 -1.632 -0.391 -1.229 -0.907 0.178
H13 -1.121 -1.302 -1.413 -1.658 0.174 2.024
H14 -1.961 -0.231 1.515 1.015 -0.758 -2.049
H15 1.456 1.122 -0.646 0.981 1.493 -0.268
H16 0.120 0.474 -1.592 -2.209 0.681 -3.933
H17 -0.256 2.352 3.016 1.872 4.905 3.402
H18 -0.715 0.747 3.110 0.132 0.161 -0.303
H19 -1.718 1.794 2.066 0.857 0.695 1.512

CC(C)(C)[C@@](C)(N)C#N

Energy above the relaxed shape: 0.340 eV

atom x y z Fx Fy Fz
C1 1.527 0.680 -0.662 0.048 0.393 -1.982
C2 0.590 0.053 0.295 -1.427 -1.176 0.514
C3 1.151 -1.285 0.770 -1.131 -0.861 -0.094
C4 0.427 0.944 1.506 -1.983 0.869 -0.500
C5 -0.835 -0.258 -0.378 1.275 1.005 -0.821
C6 -1.397 1.020 -1.000 -1.610 0.362 1.140
N7 -0.699 -1.224 -1.492 2.334 -0.048 2.188
C8 -1.747 -0.749 0.650 -2.306 -0.937 2.075
N9 -2.538 -1.139 1.441 1.910 0.853 -1.821
H10 1.273 1.718 -0.941 -0.007 -0.438 0.262
H11 2.510 0.693 -0.242 0.684 0.047 0.288
H12 1.569 0.093 -1.602 0.032 0.292 0.442
H13 0.428 -1.817 1.443 0.552 0.432 -0.592
H14 2.036 -1.130 1.331 0.939 0.179 0.557
H15 1.406 -1.942 -0.070 -0.081 0.125 0.152
H16 -0.250 0.540 2.253 -0.045 -0.255 0.072
H17 1.346 1.125 1.968 1.572 0.150 0.665
H18 0.013 1.938 1.240 0.258 -0.495 0.013
H19 -0.805 1.357 -1.822 0.516 0.123 -0.395
H20 -2.416 0.820 -1.371 0.343 0.017 0.005
H21 -1.529 1.830 -0.245 0.298 -0.606 -0.596
H22 -0.487 -2.131 -1.071 -0.133 0.210 -0.489
H23 -1.547 -1.293 -1.950 -2.036 -0.241 -1.087